Acidities (computed, isolated molecules, 298.15 K, from a machine-learned potential, ±2 kJ/mol):

COP(=O)(OC)OCB(O)O:

ion formed,atom,deprotonation enthalpy (kJ/mol)
COP(=O)(OC)OCB([O-])O,O,1465

COP(=O)(OC)OCC(C)=O:

ion formed,atom,deprotonation enthalpy (kJ/mol)
COP(=O)(OC)O[CH-]C(C)=O,C,1477
[CH2-]C(=O)COP(=O)(OC)OC,C,1482

COP(=O)(OC)OCC=O:

ion formed,atom,deprotonation enthalpy (kJ/mol)
COP(=O)(OC)O[CH-]C=O,C,1464